# Tautomers, calculated (gas phase, 298.15 K, ±0.018 eV)

tautomer A: tautomer B | ΔH (A to B) (eV) | ΔG (A to B) (eV) | B at equilibrium (%)
CCc1cnc(CC)[nH]1: CCc1c[nH]c(CC)n1 | -0.042 | -0.042 | 83
CC=C1NC=C(CC)N1: CCc1c[nH]c(CC)n1 | -1.185 | -1.161 | >99
CCc1cnc(CN)[nH]1: CCc1c[nH]c(CN)n1 | -0.038 | -0.036 | 80
CCc1cnc(CO)[nH]1: CCc1c[nH]c(CO)n1 | -0.028 | -0.028 | 74
CCc1cnc(N(C)C)[nH]1: CCc1c[nH]c(N(C)C)n1 | -0.047 | -0.049 | 87
CCc1cnc(N)[nH]1: CCc1c[nH]c(N)n1 | -0.044 | -0.039 | 82
CCc1c[nH]c(=N)[nH]1: CCc1c[nH]c(N)n1 | -0.448 | -0.422 | >99
CCc1cnc(O)[nH]1: CCc1c[nH]c(O)n1 | -0.040 | -0.036 | 80
CCc1c[nH]c(=O)[nH]1: CCc1c[nH]c(O)n1 | 0.370 | 0.376 | <1
C=C(O)Oc1nc(CC)c[nH]1: CCc1c[nH]c(OC(C)=O)n1 | -0.960 | -0.988 | >99
CCc1cnc(OC(C)=O)[nH]1: CCc1c[nH]c(OC(C)=O)n1 | -0.034 | -0.030 | 76
C=C(O)Oc1ncc(CC)[nH]1: CCc1c[nH]c(OC(C)=O)n1 | -0.976 | -1.012 | >99
CCc1cnc(S(C)(=O)=O)[nH]1: CCc1c[nH]c(S(C)(=O)=O)n1 | -0.024 | -0.024 | 72
CCc1cnc(SC)[nH]1: CCc1c[nH]c(SC)n1 | -0.037 | -0.035 | 80
CCc1cnc([N+](=O)[O-])[nH]1: CCc1c[nH]c([N+](=O)[O-])n1 | -0.020 | -0.018 | 67
CCc1cnc[nH]1: CCc1c[nH]cn1 | -0.039 | -0.035 | 79
CC=c1ncc(=C(O)OC)[nH]1: CCc1nc(C(=O)OC)c[nH]1 | -1.972 | -1.921 | >99
CC=C1N=CC(C(=O)OC)N1: CCc1nc(C(=O)OC)c[nH]1 | -1.067 | -1.064 | >99
CCC1=NC(C(=O)OC)C=N1: CCc1nc(C(=O)OC)c[nH]1 | -0.849 | -0.846 | >99